Bond dissociation enthalpies of CC(=O)OC1=NCCO1, calculated (gas phase, 298.15 K, ±2 kJ/mol)

bond: radicals formed; bond dissociation enthalpy (kJ/mol)
- C-O: acetyl radical, C[C]=O + [O]C1=NCCO1; 308
- C-H: CC(=O)OC1=N[CH]CO1 + hydrogen atom, [H]; 374
- C-C: methyl radical, [CH3] + O=[C]OC1=NCCO1; 392
- C-H: CC(=O)OC1=NC[CH]O1 + hydrogen atom, [H]; 403
- C-H: [CH2]C(=O)OC1=NCCO1 + hydrogen atom, [H]; 413
- C-O: CC([O])=O + [C]1=NCCO1; 435